Conformers, computed (isolated molecules, atoms numbered as in the SMILES, hydrogens last, from a machine-learned potential, ±0.4 kJ/mol):

F[SiH2]CC1CC1:

| conformer | shape | ΔE (kJ/mol) |
| --- | --- | --- |
| 1 | F1-Si2-C3-C4 -64°; Si2-C3-C4-C5 153° | 0.0 |
| 2 | F1-Si2-C3-C4 63°; Si2-C3-C4-C5 -38° | 4.4 |
| 3 | F1-Si2-C3-C4 -180°; Si2-C3-C4-C5 36° | 7.4 |

F[SiH2]CCc1ccccc1:

| conformer | shape | ΔE (kJ/mol) |
| --- | --- | --- |
| 1 | F1-Si2-C3-C4 -49°; Si2-C3-C4-C5 -58°; C3-C4-C5-C6 -76° | 0.0 |
| 2 | F1-Si2-C3-C4 -60°; Si2-C3-C4-C5 -179°; C3-C4-C5-C6 -88° | 0.7 |
| 3 | F1-Si2-C3-C4 80°; Si2-C3-C4-C5 -60°; C3-C4-C5-C6 -77° | 4.1 |